## Calculated isomers (isolated molecules, 298.15 K)

### C13H14F4 (±0.7 kcal/mol)

isomer                                   relative enthalpy (kcal/mol)
Fc1ccc([C@H]2CC[C@H](C(F)(F)F)CC2)cc1    0.0
FC[C@@H]1CC[C@@H](c2ccc(C(F)(F)F)cc2)C1  9.6
F[C@@H](CC1CCC1)c1ccc(C(F)(F)F)cc1       27.6

### C8H10N6O6 (±0.3 kcal/mol)

isomer                                               relative enthalpy (kcal/mol)
COC(=O)O/N=C(/c1nnn[nH]1)[C@@H](C=O)[C@@H](O)/C=N\O  0.0
COC(=O)O/N=C(/c1nnn[nH]1)[C@@H](C=O)[C@H](O)/C=N/O   1.3
COC(=O)O/N=C(/c1nnn[nH]1)[C@@H](C=O)[C@@H](O)/C=N/O  1.9
COC(=O)O/N=C(\c1nnn[nH]1)[C@@H](C=O)[C@@H](O)/C=N/O  2.0

### C12H16N2O2Si (±0.7 kcal/mol)

isomer                                         relative enthalpy (kcal/mol)
C[Si](C)(C)[C@@H](Nc1ccc(C#N)cc1)C(=O)O        0.0
C[Si](C)(C)c1nc([C@@H](O)c2ccccc2)no1          33.5
C[Si](C)(C)C[C@@H](C#N)c1ccc([N+](=O)[O-])cc1  73.5
C[Si](C)(C)/N=C/C=C/c1ccc([N+](=O)[O-])cc1     74.2
C[Si](C)(C)/C=C/C=N/c1ccc([N+](=O)[O-])cc1     89.2

### C13H19N5O3S2 (±1 kcal/mol)

isomer                                                                         relative enthalpy (kcal/mol)
CS[C@@H]1[C@H](SCC(=O)Nc2nnccc2O)CCN[C@H]1C(N)=O                               0.0
N#Cc1cnc(S(=O)(=O)N[C@@H]2CSCC[C@]2(N)CO)c(CN)c1                               16.8
CS[C@@](CO)(C(=O)O)c1nnc(N(C)C)n1CSc1ccc[nH]1                                  21.9
N[C@@H](NC(=O)c1cncnn1)S[C@H]1CCC[C@@H]2CSCO[C@H]2O1                           35.9
CCOc1c(N(C)C)c(S(N)(=O)=O)nc2c(C)c(SC)nnc12                                    47.5
CN(C)[C@@H]1NOCCC[C@H]1S(=O)(=O)Nc1ccc2nnsc2c1                                 70.2
C=C[C@@]1(/N=N/[C@@H]2CCS2)C[C@](N)([N+](=O)[O-])[C@H]2C[C@H](C(N)=O)[C@H]2S1  117.7
C=CC[C@@H](C)[C@@H](O/C=C/[C@]1([N+](=O)[O-])CCNCS1)c1nnns1                    133.8

### C14H22N4O3S (±0.3 kcal/mol)

isomer                                            relative enthalpy (kcal/mol)
COc1cnnc(S[C@@H]2CCC[C@@H](/C=N/O)CC[C@@H]2OC)n1  0.0
COc1cnnc(S[C@@H]2CCC[C@H](/C=N/O)CC[C@@H]2OC)n1   0.7
COc1cnnc(S[C@@H]2CCC[C@@H](/C=N\O)CC[C@@H]2OC)n1  2.0
COc1cnnc(S[C@@H]2CCC[C@@H](/C=N/O)CC[C@H]2OC)n1   2.1

### C6H11BO3S (±0.5 kcal/mol)

isomer                       relative enthalpy (kcal/mol)
C[S@@](=O)C1=CCC[C@H]1B(O)O  0.0
C=C[C@@H](O/C=C\B(O)O)SC     10.3
C=C[C@@H](S/C=C/CO)B(O)O     12.3
C=CO[C@@H](/C=C\SC)B(O)O     15.3
C=C[C@@H](O/C=C/SC)B(O)O     18.0
C=C[C@@H](OC/C=C/S)B(O)O     18.9